Reaction energies (calculated, gas phase, 298.15 K, ±1.1 kcal/mol)

| reaction | ΔH (kcal/mol) |
| --- | --- |
| CN(c1ccn(CN)n1)c1ccccc1COc1c[nH]nn1 + ClCl → NCn1ccc(N(CCl)c2ccccc2COc2c[nH]nn2)n1 + Cl | -31.7 |
| CN(c1ccn(CN)n1)c1ccccc1COc1c[nH]nn1 + O[N+](=O)[O-] → CN(c1ccn(CN)n1)c1ccc([N+](=O)[O-])cc1COc1c[nH]nn1 + O | -30.6 |
| CN(c1ccncc1)C1CCCC1S(N)(=O)=O + ClCl → CN(c1ccnc(Cl)c1)C1CCCC1S(N)(=O)=O + Cl | -30.2 |
| CN(c1ccncc1)C1CCCC1S(N)(=O)=O + ClCl → CN(c1ccncc1Cl)C1CCCC1S(N)(=O)=O + Cl | -25.2 |